**Calculated proton affinities (isolated molecules, 298.15 K, machine-learned potential, ±1.9 kJ/mol)**

**O=C1CC(CF)C(=O)O1**

ion formed: atom, proton affinity (kJ/mol)
- O=C1OC(=[OH+])CC1CF: O, 789.5
- O=C1CC(CF)C(=[OH+])O1: O, 787.7

**O=C1CC(CO)C(=O)O1**

- O=C1CC(CO)C(=[OH+])O1: O, 815.9
- O=C1OC(=[OH+])CC1CO: O, 812.0

**O=C1CC(F)C(=O)O1**

- O=C1CC(F)C(=[OH+])O1: O, 758.5
- O=C1OC(=[OH+])CC1F: O, 758.1

**O=C1CC(O)C(=O)O1**

- O=C1OC(=[OH+])CC1O: O, 777.1
- O=C1CC(O)C(=[OH+])O1: O, 774.9
- O=C1CC([OH2+])C(=O)O1: O, 703.3

**O=C1CC(S)C(=O)O1**

- O=C1CC(S)C(=[OH+])O1: O, 783.7
- O=C1OC(=[OH+])CC1S: O, 783.0
- O=C1CC([SH2+])C(=O)O1: S, 723.7